Effects of one substituent (computed, gas phase, 298.15 K, ±0.5 kcal/mol)

Bond dissociation enthalpy

substituent: molecule | product | bond dissociation enthalpy (kcal/mol)
dimethylamino: C=CCC(OC)(OC)N(C)C | C=C[CH]C(OC)(OC)N(C)C + [H] | 84.6
methoxycarbonyl: C=CCC(OC)(OC)C(=O)OC | C=C[CH]C(OC)(OC)C(=O)OC + [H] | 85.5
mercapto: C=CCC(S)(OC)OC | C=C[CH]C(S)(OC)OC + [H] | 85.9
trifluoromethoxy: C=CCC(OC)(OC)OC(F)(F)F | C=C[CH]C(OC)(OC)OC(F)(F)F + [H] | 87.8
vinyl: C=CCC(C=C)(OC)OC | C=C[CH]C(C=C)(OC)OC + [H] | 85.5
H: C=CCC(OC)OC | C=C[CH]C(OC)OC + [H] | 86.5
4-cyanophenyl: C=CCC(OC)(OC)c1ccc(C#N)cc1 | C=C[CH]C(OC)(OC)c1ccc(C#N)cc1 + [H] | 86.1
4-aminophenyl: C=CCC(OC)(OC)c1ccc(N)cc1 | C=C[CH]C(OC)(OC)c1ccc(N)cc1 + [H] | 86.2
methyl: C=CCC(C)(OC)OC | C=C[CH]C(C)(OC)OC + [H] | 86.3
cyclopropyl: C=CCC(OC)(OC)C1CC1 | C=C[CH]C(OC)(OC)C1CC1 + [H] | 85.7
4-methoxyphenyl: C=CCC(OC)(OC)c1ccc(OC)cc1 | C=C[CH]C(OC)(OC)c1ccc(OC)cc1 + [H] | 86.5
cyano: C=CCC(C#N)(OC)OC | C=C[CH]C(C#N)(OC)OC + [H] | 87.2
hydroxy: C=CCC(O)(OC)OC | C=C[CH]C(O)(OC)OC + [H] | 87.5

benzyl: CC(C)CC(O)CCc1ccccc1 | [CH2]C(C)C + O[CH]CCc1ccccc1 | 86.0
aminomethyl: CC(C)CC(O)CCN | [CH2]C(C)C + NCC[CH]O | 83.2
ethyl: CCCC(O)CC(C)C | CCC[CH]O + [CH2]C(C)C | 86.0
H: CC(C)CC(C)O | [CH2]C(C)C + C[CH]O | 86.0
cyclopropyl: CC(C)CC(O)CC1CC1 | [CH2]C(C)C + O[CH]CC1CC1 | 86.4
amino: CC(C)CC(O)CN | [CH2]C(C)C + NC[CH]O | 85.7
cyano: CC(C)CC(O)CC#N | [CH2]C(C)C + N#CC[CH]O | 88.4
trifluoromethyl: CC(C)CC(O)CC(F)(F)F | [CH2]C(C)C + O[CH]CC(F)(F)F | 86.1
chloro: CC(C)CC(O)CCl | [CH2]C(C)C + O[CH]CCl | 86.1
phenyl: CC(C)CC(O)Cc1ccccc1 | [CH2]C(C)C + O[CH]Cc1ccccc1 | 87.2
methoxycarbonyl: COC(=O)CC(O)CC(C)C | COC(=O)C[CH]O + [CH2]C(C)C | 86.6
nitro: CC(C)CC(O)C[N+](=O)[O-] | [CH2]C(C)C + O=[N+]([O-])C[CH]O | 86.1
bromo: CC(C)CC(O)CBr | [CH2]C(C)C + O[CH]CBr | 82.9
carbamoyl: CC(C)CC(O)CC(N)=O | [CH2]C(C)C + NC(=O)C[CH]O | 85.0
formyl: CC(C)CC(O)CC=O | [CH2]C(C)C + O=CC[CH]O | 86.7
methyl: CCC(O)CC(C)C | CC[CH]O + [CH2]C(C)C | 86.4
isopropyl: CC(C)CC(O)CC(C)C | [CH2]C(C)C + CC(C)C[CH]O | 85.9
methoxy: COCC(O)CC(C)C | COC[CH]O + [CH2]C(C)C | 86.8
mercapto: CC(C)CC(O)CS | [CH2]C(C)C + O[CH]CS | 86.1
vinyl: C=CCC(O)CC(C)C | C=CC[CH]O + [CH2]C(C)C | 85.3

Oxidation of the sulfur atom with hydrogen peroxide with OO

substituent: molecule | product | reaction enthalpy (kcal/mol)
methoxy: COCSCC1CC1 | COCS(=O)CC1CC1 + O | -49.1
bromo: BrCSCC1CC1 | O=S(CBr)CC1CC1 + O | -49.8
methoxycarbonyl: COC(=O)CSCC1CC1 | COC(=O)CS(=O)CC1CC1 + O | -51.9
acetoxy: CC(=O)OCSCC1CC1 | CC(=O)OCS(=O)CC1CC1 + O | -49.1
propargyl: C#CCCSCC1CC1 | C#CCCS(=O)CC1CC1 + O | -51.6
carboxy: O=C(O)CSCC1CC1 | O=C(O)CS(=O)CC1CC1 + O | -53.7
mercapto: SCSCC1CC1 | O=S(CS)CC1CC1 + O | -52.2
cyclopropyl: C1CC1CSCC1CC1 | O=S(CC1CC1)CC1CC1 + O | -52.6
vinyl: C=CCSCC1CC1 | C=CCS(=O)CC1CC1 + O | -51.4
ethyl: CCCSCC1CC1 | CCCS(=O)CC1CC1 + O | -52.4
carbamoyl: NC(=O)CSCC1CC1 | NC(=O)CS(=O)CC1CC1 + O | -54.1
phenyl: c1ccc(CSCC2CC2)cc1 | O=S(Cc1ccccc1)CC1CC1 + O | -52.3
aminomethyl: NCCSCC1CC1 | NCCS(=O)CC1CC1 + O | -52.6
cyano: N#CCSCC1CC1 | N#CCS(=O)CC1CC1 + O | -50.8
hydroxymethyl: OCCSCC1CC1 | O=S(CCO)CC1CC1 + O | -53.0
trifluoromethyl: FC(F)(F)CSCC1CC1 | O=S(CC1CC1)CC(F)(F)F + O | -48.6
chloro: ClCSCC1CC1 | O=S(CCl)CC1CC1 + O | -49.8
ethynyl: C#CCSCC1CC1 | C#CCS(=O)CC1CC1 + O | -52.2
dimethylamino: CN(C)CSCC1CC1 | CN(C)CS(=O)CC1CC1 + O | -49.8
acetyl: CC(=O)CSCC1CC1 | CC(=O)CS(=O)CC1CC1 + O | -51.5